Effects of one substituent, computed (isolated molecules, 298.15 K, ±2 kJ/mol)

Bond dissociation enthalpy

substituent: molecule | product | bond dissociation enthalpy (kJ/mol)
- acetoxy: CC(=O)OCC(=O)N(C)CC=O | CC(=O)OCC(=O)N(C)[CH]C=O + [H] | 342
- mercapto: CN(CC=O)C(=O)CS | CN([CH]C=O)C(=O)CS + [H] | 346
- dimethylamino: CN(C)CC(=O)N(C)CC=O | CN(C)CC(=O)N(C)[CH]C=O + [H] | 346
- methoxy: COCC(=O)N(C)CC=O | COCC(=O)N(C)[CH]C=O + [H] | 347
- benzyl: CN(CC=O)C(=O)CCc1ccccc1 | CN([CH]C=O)C(=O)CCc1ccccc1 + [H] | 347
- amino: CN(CC=O)C(=O)CN | CN([CH]C=O)C(=O)CN + [H] | 348
- bromo: CN(CC=O)C(=O)CBr | CN([CH]C=O)C(=O)CBr + [H] | 348
- hydroxy: CN(CC=O)C(=O)CO | CN([CH]C=O)C(=O)CO + [H] | 349
- chloro: CN(CC=O)C(=O)CCl | CN([CH]C=O)C(=O)CCl + [H] | 350
- fluoro: CN(CC=O)C(=O)CF | CN([CH]C=O)C(=O)CF + [H] | 350
- trifluoromethyl: CN(CC=O)C(=O)CC(F)(F)F | CN([CH]C=O)C(=O)CC(F)(F)F + [H] | 355
- formyl: CN(CC=O)C(=O)CC=O | CN([CH]C=O)C(=O)CC=O + [H] | 357

Hydrolysis of the C(=O)-N bond with O

substituent: molecule | product | reaction enthalpy (kJ/mol)
- fluoro: C[Si](C)(C)CN(C=O)CF | C[Si](C)(C)CNCF + O=CO | 26
- phenoxy: C[Si](C)(C)CN(C=O)COc1ccccc1 | C[Si](C)(C)CNCOc1ccccc1 + O=CO | 32
- cyanomethyl: C[Si](C)(C)CN(C=O)CCC#N | C[Si](C)(C)CNCCC#N + O=CO | 34
- 2-oxopropyl: CC(=O)CCN(C=O)C[Si](C)(C)C | CC(=O)CCNC[Si](C)(C)C + O=CO | 37
- 2-furyl: C[Si](C)(C)CN(C=O)Cc1ccco1 | C[Si](C)(C)CNCc1ccco1 + O=CO | 39
- H: CN(C=O)C[Si](C)(C)C | CNC[Si](C)(C)C + O=CO | 41
- isopropyl: CC(C)CN(C=O)C[Si](C)(C)C | CC(C)CNC[Si](C)(C)C + O=CO | 42

Proton affinity

substituent: molecule | product | proton affinity (kJ/mol)
- cyano: COC(=O)c1cncc(C#N)c1 | COC(=O)c1c[nH+]cc(C#N)c1 | 873
- trifluoromethyl: COC(=O)c1cncc(C(F)(F)F)c1 | COC(=O)c1c[nH+]cc(C(F)(F)F)c1 | 890
- fluoro: COC(=O)c1cncc(F)c1 | COC(=O)c1c[nH+]cc(F)c1 | 898
- carboxy: COC(=O)c1cncc(C(=O)O)c1 | COC(=O)c1c[nH+]cc(C(=O)O)c1 | 908
- H: COC(=O)c1cccnc1 | COC(=O)c1ccc[nH+]c1 | 923
- methyl: COC(=O)c1cncc(C)c1 | COC(=O)c1c[nH+]cc(C)c1 | 936
- hydroxymethyl: COC(=O)c1cncc(CO)c1 | COC(=O)c1c[nH+]cc(CO)c1 | 943
- acetamido: COC(=O)c1cncc(NC(C)=O)c1 | COC(=O)c1c[nH+]cc(NC(C)=O)c1 | 946
- amino: COC(=O)c1cncc(N)c1 | COC(=O)c1c[nH+]cc(N)c1 | 947
- tert-butyl: COC(=O)c1cncc(C(C)(C)C)c1 | COC(=O)c1c[nH+]cc(C(C)(C)C)c1 | 948
- benzyl: COC(=O)c1cncc(Cc2ccccc2)c1 | COC(=O)c1c[nH+]cc(Cc2ccccc2)c1 | 949
- dimethylamino: COC(=O)c1cncc(N(C)C)c1 | COC(=O)c1c[nH+]cc(N(C)C)c1 | 967